Electron affinities of radicals, calculated (gas phase, 298.15 K, ±0.7 kcal/mol)

{"radical": "[CH2]C(=O)C1CCCCC(C(=O)Nc2snnc2Br)C1", "anion": "[CH2-]C(=O)C1CCCCC(C(=O)Nc2snnc2Br)C1", "electron_affinity_kcal_per_mol": 66.8}
{"radical": "CC(=O)[C]1CCCCC(C(=O)Nc2snnc2Br)C1", "anion": "CC(=O)[C-]1CCCCC(C(=O)Nc2snnc2Br)C1", "electron_affinity_kcal_per_mol": 60.3}
{"radical": "CC(=O)C1CCCC[C](C(=O)Nc2snnc2Br)C1", "anion": "CC(=O)C1CCCC[C-](C(=O)Nc2snnc2Br)C1", "electron_affinity_kcal_per_mol": 59.5}
{"radical": "CC(=O)C1CCCCC(C(=O)[N]c2snnc2Br)C1", "anion": "CC(=O)C1CCCCC(C(=O)[N-]c2snnc2Br)C1", "electron_affinity_kcal_per_mol": 90.5}
{"radical": "[CH2]C(=O)C1CCCCC2CSCC21Oc1ccoc1", "anion": "[CH2-]C(=O)C1CCCCC2CSCC21Oc1ccoc1", "electron_affinity_kcal_per_mol": 53.9}
{"radical": "CC(=O)[C]1CCCCC2CSCC12Oc1ccoc1", "anion": "CC(=O)[C-]1CCCCC2CSCC12Oc1ccoc1", "electron_affinity_kcal_per_mol": 57.1}